# Conformers (computed, isolated molecules, atoms numbered as in the SMILES, hydrogens last, machine-learned potential, ±0.004 eV)

## CN(C1CCCCC1)[C@H]1C[C@@H]2CSCC[C@H]2N1

conformer	shape	relative energy (eV)
1	C1-N2-C3-C4 -57°; C1-N2-C9-C10 -63°; N2 on C3 equatorial; C10 on C11 equatorial; N17 on C16 equatorial	0.000
2	C1-N2-C3-C4 60°; C1-N2-C9-C10 -57°; N2 on C3 axial; C10 on C11 equatorial; N17 on C16 equatorial	0.026
3	C1-N2-C3-C4 -46°; C1-N2-C9-C10 78°; N2 on C3 equatorial; C10 on C11 equatorial; N17 on C16 equatorial	0.052
4	C1-N2-C3-C4 157°; C1-N2-C9-C10 -66°; N2 on C3 axial; C10 on C11 equatorial; N17 on C16 equatorial	0.208

## CN(C1CCCCC1)[C@H]1CCCN1

conformer	shape	relative energy (eV)
1	C1-N2-C3-C4 -63°; C1-N2-C9-C10 177°; N2 on C3 equatorial	0.000
2	C1-N2-C3-C4 65°; C1-N2-C9-C10 -72°; N2 on C3 equatorial	0.063
3	C1-N2-C3-C4 88°; C1-N2-C9-C10 84°; N2 on C3 equatorial	0.095
4	C1-N2-C3-C4 150°; C1-N2-C9-C10 -178°; N2 on C3 equatorial	0.097

## CN(C1CCCCC1)[C@H]1CNCO1

conformer	shape	relative energy (eV)
1	C1-N2-C3-C4 44°; C1-N2-C9-C10 163°; N2 on C3 equatorial	0.000
2	C1-N2-C3-C4 55°; C1-N2-C9-C10 67°; N2 on C3 equatorial	0.037
3	C1-N2-C3-C4 -149°; C1-N2-C9-C10 69°; N2 on C3 equatorial	0.074
4	C1-N2-C3-C4 54°; C1-N2-C9-C10 -57°; N2 on C3 equatorial	0.136
5	C1-N2-C3-C4 -80°; C1-N2-C9-C10 -169°; N2 on C3 equatorial	0.170

## CN(C1CCCCC1)[C@H]1CSCC[C@]1(S(C)(=O)=O)S(N)(=O)=O

conformer	shape	relative energy (eV)
1	C1-N2-C3-C4 -64°; C1-N2-C9-C10 -18°; C13-C14-S15-C16 -169°; C13-C14-S19-N20 46°; C14-S19-N20-H47 54°; N2 on C3 equatorial; N2 on C9 equatorial; S15 on C14 axial; S19 on C14 equatorial; hydrogen bond N20-H···O18 2.20 Å	0.000
2	C1-N2-C3-C4 -160°; C1-N2-C9-C10 -45°; C13-C14-S15-C16 -147°; C13-C14-S19-N20 -178°; C14-S19-N20-H47 180°; N2 on C3 equatorial; N2 on C9 equatorial; S15 on C14 axial; S19 on C14 equatorial; hydrogen bond N20-H···N2 1.92 Å	0.283
3	C1-N2-C3-C4 75°; C1-N2-C9-C10 83°; C13-C14-S15-C16 167°; C13-C14-S19-N20 42°; C14-S19-N20-H47 -149°; hydrogen bond N20-H···O18 2.11 Å	0.374
4	C1-N2-C3-C4 84°; C1-N2-C9-C10 109°; C13-C14-S15-C16 43°; C13-C14-S19-N20 49°; C14-S19-N20-H47 -80°; N2 on C3 equatorial; N2 on C9 axial; S15 on C14 equatorial; S19 on C14 axial; hydrogen bond N20-H···O17 1.97 Å	0.411
5	C1-N2-C3-C4 -59°; C1-N2-C9-C10 -29°; C13-C14-S15-C16 -67°; C13-C14-S19-N20 39°; C14-S19-N20-H47 -103°; N2 on C3 equatorial; N2 on C9 equatorial; S15 on C14 axial; S19 on C14 equatorial	0.426

## CN([C@H]1CCCC[C@H]1Cl)[C@]1([Si](C)(C)C)N[C@]1(O)[Si](C)(C)C

conformer	shape	relative energy (eV)
1	C1-N2-C3-C4 176°; C1-N2-C10-Si11 -62°; N2-C10-Si11-C12 -36°; N15-C16-O17-H45 -91°; N15-C16-Si18-C19 -18°; N2 on C3 axial; Cl9 on C8 equatorial	0.000
2	C1-N2-C3-C4 -175°; C1-N2-C10-Si11 -57°; N2-C10-Si11-C12 85°; N15-C16-O17-H45 -93°; N15-C16-Si18-C19 -140°	0.086
3	C1-N2-C3-C4 38°; C1-N2-C10-Si11 82°; N2-C10-Si11-C12 -33°; N15-C16-O17-H45 -176°; N15-C16-Si18-C19 -175°	0.170

## CN([C@H]1CCCC[C@H]1Cl)[C@@]1([Si](C)(C)C)N[C@@]1(O)[Si](C)(C)C

conformer	shape	relative energy (eV)
1	C1-N2-C3-C4 -170°; C1-N2-C10-Si11 -74°; N2-C10-Si11-C12 32°; N15-C16-O17-H45 -166°; N15-C16-Si18-C19 52°; N2 on C3 equatorial; Cl9 on C8 axial	0.000
2	C1-N2-C3-C4 -28°; C1-N2-C10-Si11 77°; N2-C10-Si11-C12 -177°; N15-C16-O17-H45 -158°; N15-C16-Si18-C19 175°; N2 on C3 equatorial; Cl9 on C8 axial	0.076
3	C1-N2-C3-C4 51°; C1-N2-C10-Si11 65°; N2-C10-Si11-C12 -85°; N15-C16-O17-H45 16°; N15-C16-Si18-C19 177°; N2 on C3 axial; Cl9 on C8 equatorial	0.123
4	C1-N2-C3-C4 50°; C1-N2-C10-Si11 61°; N2-C10-Si11-C12 31°; N15-C16-O17-H45 -174°; N15-C16-Si18-C19 -179°	0.249